Acidities of CC#COC(C)=O (computed, gas phase, 298.15 K, ±1.8 kJ/mol)

ion formed        atom  deprotonation enthalpy (kJ/mol)
[CH2-]C(=O)OC#CC  C     1500.8